Calculated conformers (isolated molecules, atoms numbered as in the SMILES, hydrogens last, machine-learned potential, ±0.4 kJ/mol)

CCN1CC[C@@H](C=O)CC1=O:

conformer: shape, ΔE (kJ/mol)
1: C1-C2-N3-C4 82°; C5-C6-C7-O8 -1°, 0.00
2: C1-C2-N3-C4 -84°; C5-C6-C7-O8 -13°, 0.45
3: C1-C2-N3-C4 91°; C5-C6-C7-O8 -14°, 0.48
4: C1-C2-N3-C4 -81°; C5-C6-C7-O8 116°, 2.68
5: C1-C2-N3-C4 -91°; C5-C6-C7-O8 -113°, 3.02

CC(=O)CCCCCC(C)=O:

1: C1-C2-C4-C5 167°; C2-C4-C5-C6 -73°; C4-C5-C6-C7 158°; C5-C6-C7-C8 -71°; C6-C7-C8-C9 -68°, 0.00
2: C1-C2-C4-C5 170°; C2-C4-C5-C6 -169°; C4-C5-C6-C7 67°; C5-C6-C7-C8 58°; C6-C7-C8-C9 -86°, 3.07
3: C1-C2-C4-C5 -168°; C2-C4-C5-C6 73°; C4-C5-C6-C7 -177°; C5-C6-C7-C8 60°; C6-C7-C8-C9 -87°, 4.75
4: C1-C2-C4-C5 176°; C2-C4-C5-C6 179°; C4-C5-C6-C7 178°; C5-C6-C7-C8 180°; C6-C7-C8-C9 72°, 4.95
5: C1-C2-C4-C5 177°; C2-C4-C5-C6 -176°; C4-C5-C6-C7 -67°; C5-C6-C7-C8 178°; C6-C7-C8-C9 -72°, 5.58